**Bonds broken and formed, computed (gas phase, 298.15 K, bond dissociation enthalpies in kJ/mol, ±2 kJ/mol)**

OCCn1nnnc1F + hydrogen ([H][H]) → CCn1nnnc1F + water (O): ΔH -90 kJ/mol
  broken: C-O in OCCn1nnnc1F 403, H-H in hydrogen ([H][H]) 435
  formed: C-H in CCn1nnnc1F 432, O-H in water (O) 496

CC(=O)Oc1cc(-c2ccccc2)n[nH]1 + hydrogen bromide (Br) → CC(=O)OBr + c1ccc(-c2cc[nH]n2)cc1: ΔH 129 kJ/mol
  broken: O-C in CC(=O)Oc1cc(-c2ccccc2)n[nH]1 442, Br-H in hydrogen bromide (Br) 365
  formed: O-Br in CC(=O)OBr 178, C-H in c1ccc(-c2cc[nH]n2)cc1 500

CC(=O)c1cccnn1 + water (O) → CC(=O)c1cc(O)cnn1 + hydrogen ([H][H]): ΔH 60 kJ/mol
  broken: C-H in CC(=O)c1cccnn1 467, O-H in water (O) 496
  formed: C-O in CC(=O)c1cc(O)cnn1 468, H-H in hydrogen ([H][H]) 435